Effects of one substituent (computed, isolated molecules, 298.15 K, ±0.6 kcal/mol)

Addition of methanol to the carbonyl group with CO

| substituent | molecule | product | reaction enthalpy (kcal/mol) |
| --- | --- | --- | --- |
| trifluoromethyl | C=CCC(=O)c1cccc(C(F)(F)F)c1 | C=CCC(O)(OC)c1cccc(C(F)(F)F)c1 | -10.7 |
| nitro | C=CCC(=O)c1cccc([N+](=O)[O-])c1 | C=CCC(O)(OC)c1cccc([N+](=O)[O-])c1 | -10.6 |
| bromo | C=CCC(=O)c1cccc(Br)c1 | C=CCC(O)(OC)c1cccc(Br)c1 | -10.3 |
| methylthio | C=CCC(=O)c1cccc(SC)c1 | C=CCC(O)(OC)c1cccc(SC)c1 | -9.5 |
| isopropyl | C=CCC(=O)c1cccc(C(C)C)c1 | C=CCC(O)(OC)c1cccc(C(C)C)c1 | -9.3 |
| aminomethyl | C=CCC(=O)c1cccc(CN)c1 | C=CCC(O)(OC)c1cccc(CN)c1 | -9.2 |
| phenyl | C=CCC(=O)c1cccc(-c2ccccc2)c1 | C=CCC(O)(OC)c1cccc(-c2ccccc2)c1 | -8.3 |
| ethyl | C=CCC(=O)c1cccc(CC)c1 | C=CCC(O)(OC)c1cccc(CC)c1 | -7.7 |

Bond dissociation enthalpy

| substituent | molecule | product | bond dissociation enthalpy (kcal/mol) |
| --- | --- | --- | --- |
| aminomethyl | NCc1cccc(C(=O)OCc2ccccc2)c1 | NCc1[c]c(C(=O)OCc2ccccc2)ccc1 + [H] | 113.5 |
| methoxy | COc1cccc(C(=O)OCc2ccccc2)c1 | COc1[c]c(C(=O)OCc2ccccc2)ccc1 + [H] | 113.8 |
| mercapto | O=C(OCc1ccccc1)c1cccc(S)c1 | O=C(OCc1ccccc1)c1[c]c(S)ccc1 + [H] | 113.8 |
| amino | Nc1cccc(C(=O)OCc2ccccc2)c1 | Nc1[c]c(C(=O)OCc2ccccc2)ccc1 + [H] | 114.4 |
| formyl | O=Cc1cccc(C(=O)OCc2ccccc2)c1 | O=Cc1[c]c(C(=O)OCc2ccccc2)ccc1 + [H] | 114.4 |
| hydroxy | O=C(OCc1ccccc1)c1cccc(O)c1 | O=C(OCc1ccccc1)c1[c]c(O)ccc1 + [H] | 114.6 |
| chloro | O=C(OCc1ccccc1)c1cccc(Cl)c1 | O=C(OCc1ccccc1)c1[c]c(Cl)ccc1 + [H] | 115.5 |
| cyano | N#Cc1cccc(C(=O)OCc2ccccc2)c1 | N#Cc1[c]c(C(=O)OCc2ccccc2)ccc1 + [H] | 115.6 |

Hydrolysis of the C(=O)-N bond with O

| substituent | molecule | product | reaction enthalpy (kcal/mol) |
| --- | --- | --- | --- |
| bromo | CN(C)COC(=O)NCBr | CN(C)COC(=O)O + NCBr | 4.3 |
| cyano | CN(C)COC(=O)NCC#N | CN(C)COC(=O)O + N#CCN | 6.0 |
| trifluoromethyl | CN(C)COC(=O)NCC(F)(F)F | CN(C)COC(=O)O + NCC(F)(F)F | 6.2 |
| acetoxy | CC(=O)OCNC(=O)OCN(C)C | CC(=O)OCN + CN(C)COC(=O)O | 8.0 |
| methylthio | CSCNC(=O)OCN(C)C | CN(C)COC(=O)O + CSCN | 8.6 |
| vinyl | C=CCNC(=O)OCN(C)C | C=CCN + CN(C)COC(=O)O | 8.8 |
| isopropyl | CC(C)CNC(=O)OCN(C)C | CC(C)CN + CN(C)COC(=O)O | 8.9 |
| tert-butyl | CN(C)COC(=O)NCC(C)(C)C | CC(C)(C)CN + CN(C)COC(=O)O | 10.0 |